Heats of reaction, calculated (isolated molecules, 298.15 K, machine-learned potential, ±3 kJ/mol):

reaction	heat of reaction (kJ/mol)
COCS(=O)(=O)NCS + chlorine (ClCl) → COC(Cl)S(=O)(=O)NCS + hydrogen chloride (Cl)	-113.4
COCS(=O)(=O)NCS + chlorine (ClCl) → COCS(=O)(=O)NC(S)Cl + hydrogen chloride (Cl)	-116.9
CS(=O)(=O)NCC(N)=O + methane (C) → acetamide (CC(N)=O) + CNS(C)(=O)=O	19.4
CS(=O)(=O)NCC(N)=O + water (O) → CS(=O)(=O)NCC(=O)O + ammonia (N)	8.7
CS(=O)(=O)NCC(N)=O + methane (C) → CCNS(C)(=O)=O + formamide (NC=O)	35.1
CS(=O)(=O)NCC(N)=O + chlorine (ClCl) → NC(=O)CNS(=O)(=O)CCl + hydrogen chloride (Cl)	-98.5
CS(=O)(=O)NCC=O + hydrogen ([H][H]) → CS(=O)(=O)NCCO	-80.1
CS(=O)(=O)NCC=O + methane (C) → acetaldehyde (CC=O) + CNS(C)(=O)=O	13.6
CS(=O)(=O)NCC=O + water (O) → CS(=O)(=O)NCC(O)O	-44.9
CS(=O)(=O)NCC=O + hydroxylamine (NO) → CS(=O)(=O)NCC=NO + water (O)	-51.5
CS(=O)(=O)NCCN + methane (C) → ethylamine (CCN) + CNS(C)(=O)=O	28.6
CS(=O)(=O)NCCN + methane (C) → CCNS(C)(=O)=O + methylamine (CN)	27.4
CS(=O)(=O)NCCN + chlorine (ClCl) → CS(=O)(=O)NC(Cl)CN + hydrogen chloride (Cl)	-141.7
CS(=O)(=O)NCCN + chlorine (ClCl) → NCCNS(=O)(=O)CCl + hydrogen chloride (Cl)	-98.9
CS(=O)(=O)NCCO + chlorine (ClCl) → CS(=O)(=O)NC(Cl)CO + hydrogen chloride (Cl)	-137.7
CS(=O)(=O)NCCO + chlorine (ClCl) → CS(=O)(=O)NCC(O)Cl + hydrogen chloride (Cl)	-146.3
CS(=O)(=O)NCCO → CS(=O)(=O)NCC=O + hydrogen ([H][H])	80.1
CS(=O)(=O)NCCO → C=CNS(C)(=O)=O + water (O)	31.7
CS(=O)(=O)NCN + chlorine (ClCl) → CS(=O)(=O)NC(N)Cl + hydrogen chloride (Cl)	-129.8
CS(=O)(=O)NCN + chlorine (ClCl) → NCNS(=O)(=O)CCl + hydrogen chloride (Cl)	-96.8